Computed proton affinities of CC(S)CCO (gas phase, 298.15 K, ±1.8 kJ/mol)

ion formed     atom  proton affinity (kJ/mol)
CC(S)CC[OH2+]  O     840.0
CC([SH2+])CCO  S     835.7